**Computed vibrations (isolated molecules, harmonic)**

**C#C[C@@]1(Cl)C[C@H](P(C)C)[C@@H]2C[C@@H](S)OC[C@H](Cl)[C@@H]21, C13H19Cl2OPS**

Frequencies (harmonic, cm-1): 20, 61, 67, 81, 93, 103, 131, 138, 156, 177, 183, 199, 203, 218, 235, 243, 280, 285, 295, 312, 329, 338, 375, 381, 410, 437, 475, 506, 535, 602, 625, 648, 651, 668, 687, 700, 723, 754, 771, 812, 828, 841, 872, 879, 892, 917, 917, 957, 965, 976, 991, 1021, 1042, 1056, 1078, 1086, 1117, 1133, 1156, 1175, 1210, 1222, 1243, 1261, 1284, 1295, 1309, 1316, 1320, 1331, 1334, 1337, 1341, 1352, 1374, 1385, 1408, 1409, 1466, 1468, 1477, 1482, 1493, 1497, 1506, 2172, 2713, 3020, 3023, 3024, 3026, 3041, 3060, 3071, 3079, 3080, 3108, 3109, 3110, 3116, 3127, 3128, 3130, 3138, 3461
Zero-point energy: 185.4 kcal/mol
Entropy at 298.15 K (vibrations below 60 cm^-1 counted as 60): 604.7 J/(mol K)
Rotational constants (GHz): 0.303, 0.275, 0.213

**NNc1nnncc1CCCc1cccc2nn[nH]c12, C12H14N8**

Frequencies (harmonic, cm-1): 29, 41, 58, 86, 97, 127, 158, 184, 192, 216, 220, 251, 267, 285, 310, 320, 360, 458, 465, 503, 511, 557, 564, 586, 592, 615, 641, 658, 700, 711, 750, 764, 775, 808, 812, 823, 875, 888, 912, 920, 960, 984, 988, 1003, 1006, 1018, 1043, 1066, 1071, 1078, 1096, 1115, 1158, 1177, 1189, 1228, 1242, 1260, 1280, 1299, 1300, 1306, 1327, 1339, 1343, 1377, 1381, 1406, 1417, 1445, 1456, 1458, 1476, 1493, 1494, 1511, 1549, 1586, 1617, 1654, 1664, 1716, 3020, 3024, 3063, 3074, 3080, 3110, 3175, 3181, 3199, 3219, 3466, 3491, 3543, 3558
Zero-point energy: 169.9 kcal/mol
Entropy at 298.15 K (vibrations below 60 cm^-1 counted as 60): 543.0 J/(mol K)
Rotational constants (GHz): 0.618, 0.227, 0.191

**C=C(C)/C=C/C(C)C, C8H14**

Frequencies (harmonic, cm-1): 47, 100, 136, 175, 218, 230, 257, 283, 349, 381, 404, 501, 529, 537, 715, 844, 867, 874, 905, 931, 967, 973, 993, 1005, 1038, 1068, 1134, 1168, 1208, 1278, 1325, 1345, 1347, 1375, 1400, 1415, 1418, 1450, 1489, 1494, 1496, 1505, 1508, 1517, 1663, 1704, 3027, 3029, 3034, 3034, 3096, 3099, 3105, 3116, 3118, 3130, 3132, 3138, 3145, 3235
Zero-point energy: 124.4 kcal/mol
Entropy at 298.15 K (vibrations below 60 cm^-1 counted as 60): 402.6 J/(mol K)
Rotational constants (GHz): 4.229, 0.867, 0.853